**Bond lengths and angles (computed, isolated molecules, atoms numbered as in the SMILES, hydrogens last)**

CC(=O)N/C=N\OC(=O)CC(C)C

bond	length (Å)
C1-C2	1.503
C2=O3	1.209
C2-N4	1.388
N4-C5	1.371
C5=N6	1.280
N6-O7	1.422
O7-C8	1.375
C8=O9	1.197
C8-C10	1.503
C10-C11	1.524
C11-C12	1.524
C11-C13	1.524

angle	value (degrees)
C1-C2-O3	124.3
C1-C2-N4	114.0
O3-C2-N4	121.6
C2-N4-C5	121.7
N4-C5-N6	125.7
C5-N6-O7	108.1
N6-O7-C8	114.3
O7-C8-O9	116.2
O7-C8-C10	117.6
O9-C8-C10	126.2
C8-C10-C11	112.8
C10-C11-C12	109.5
C10-C11-C13	111.3
C12-C11-C13	110.6

CC(=O)N/C=N/OC(=O)C[S@](C)=O

bond	length (Å)
C1-C2	1.504
C2=O3	1.209
C2-N4	1.386
N4-C5	1.374
C5=N6	1.276
N6-O7	1.420
O7-C8	1.358
C8=O9	1.196
C8-C10	1.503
C10-S11	1.828
S11-C12	1.792
S11=O13	1.478

angle	value (degrees)
C1-C2-O3	124.2
C1-C2-N4	114.2
O3-C2-N4	121.6
C2-N4-C5	121.9
N4-C5-N6	118.5
C5-N6-O7	107.4
N6-O7-C8	112.2
O7-C8-O9	125.6
O7-C8-C10	108.9
O9-C8-C10	125.5
C8-C10-S11	111.2
C10-S11-C12	96.5
C10-S11-O13	105.2
C12-S11-O13	106.8

CC(=O)N/C=N/OC(=O)Cc1ccc(Cl)cc1

bond	length (Å)
C1-C2	1.504
C2=O3	1.210
C2-N4	1.383
N4-C5	1.376
C5=N6	1.276
N6-O7	1.417
O7-C8	1.364
C8=O9	1.194
C8-C10	1.510
C10-C11	1.511
C11:C12	1.391
C12:C13	1.391
C13:C14	1.386
C14-Cl15	1.732
C14:C16	1.389
C16:C17	1.388
C17:C11	1.395

angle	value (degrees)
C1-C2-O3	124.1
C1-C2-N4	114.2
O3-C2-N4	121.7
C2-N4-C5	122.1
N4-C5-N6	118.4
C5-N6-O7	107.7
N6-O7-C8	112.3
O7-C8-O9	125.4
O7-C8-C10	109.0
O9-C8-C10	125.6
C8-C10-C11	110.4
C10-C11-C12	120.7
C10-C11-C17	120.3
C12-C11-C17	119.0

CC(=O)N/C=N\OC(=O)Cc1ccc(Cl)cc1

bond	length (Å)
C1-C2	1.504
C2=O3	1.209
C2-N4	1.389
N4-C5	1.372
C5=N6	1.282
N6-O7	1.431
O7-C8	1.359
C8=O9	1.193
C8-C10	1.519
C10-C11	1.506
C11:C12	1.394
C12:C13	1.390
C13:C14	1.389
C14-Cl15	1.731
C14:C16	1.389
C16:C17	1.390
C17:C11	1.394

angle	value (degrees)
C1-C2-O3	124.4
C1-C2-N4	113.9
O3-C2-N4	121.7
C2-N4-C5	122.0
N4-C5-N6	126.0
C5-N6-O7	106.6
N6-O7-C8	114.3
O7-C8-O9	125.8
O7-C8-C10	108.1
O9-C8-C10	126.1
C8-C10-C11	112.0
C10-C11-C12	121.0
C10-C11-C17	120.2
C12-C11-C17	118.7